Computed enthalpies of isomers (isolated molecules, 298.15 K):

C10H12O3 (±2 kJ/mol)

isomer: enthalpy above the lowest of these (kJ/mol)
CC/C=C/C(=O)OCc1ccco1: 0
OCC/C(O)=C/Oc1ccccc1: 7
O=C(/C=C/c1ccco1)CCCO: 24
O=C(/C=C/CCO)Cc1ccco1: 47
CO/C=C(\O)COc1ccccc1: 59

C6H12N2O3 (±2 kJ/mol)

COC(=O)CN(C)C(=O)CN: 0
CN(C)[C@H](N)C(=O)OCC=O: 88
CC(=O)ON1CCO[C@H](N)C1: 155
CN(C)C[C@H](CC(=O)O)N=O: 226
NC[C@H]1CCC[C@H]([N+](=O)[O-])O1: 279

C11H13N (±0.9 kJ/mol)

C=CC/C=N/Cc1ccccc1: 0
C=CC/C=N\Cc1ccccc1: 12

C12H11NO3 (±3 kJ/mol)

COC(=O)c1cccc2c1ccn2C(C)=O: 0
COC(=O)c1coc(Cc2ccccc2)n1: 87
CC(=O)[C@H](Oc1cnco1)c1ccccc1: 170
COC(=O)c1cc(Cc2ccccc2)on1: 195
C#C[C@]12CCC[C@@]1(C(=O)O)c1ocnc1C2: 240
O=[N+]([O-])c1cc(CCO)cc2ccccc12: 316

C4H6O5 (±1.7 kJ/mol)

O=C(O)CCOC(=O)O: 0
O=C(O)C(CO)C(=O)O: 24
CC(=O)OCOC(=O)O: 28
COC(=O)COC(=O)O: 54
COC(=O)OCC(=O)O: 56
O=C(O)COCC(=O)O: 74
O=CCOC(=O)OCO: 132
CC(=O)OOC(=O)CO: 318

C12H12FNO (±1 kJ/mol)

CC(=O)C/N=C/C=C/c1ccc(F)cc1: 0
CC(=O)C/N=C/C=C\c1ccc(F)cc1: 12
CC(=O)C/N=C\C=C\c1ccc(F)cc1: 13
CC(=O)C/N=C\C=C/c1ccc(F)cc1: 26